Tautomers (computed, gas phase, 298.15 K, ±1.8 kJ/mol)

tautomer A: tautomer B | ΔH (A to B) (kJ/mol) | ΔG (A to B) (kJ/mol)
C=C(O)N1CC1C=O: CC(=O)N1CC1C=O | -75.8 | -78.2
CC(=O)N1CC1=CO: CC(=O)N1CC1C=O | -67.3 | -67.9
C=C(O)N1CC1=CO: CC(=O)N1CC1C=O | -151.9 | -154.6
C=C(O)N1CC1CN: CC(=O)N1CC1CN | -83.2 | -87.8
C=C(O)N1CC1S(C)(=O)=O: CC(=O)N1CC1S(C)(=O)=O | -83.0 | -81.6
C=C(O)N1CC1c1ccc(C)cc1: CC(=O)N1CC1c1ccc(C)cc1 | -78.4 | -81.9
C=C(O)N1CC1c1cccs1: CC(=O)N1CC1c1cccs1 | -77.0 | -80.5
C=C(O)NC1CN1S(C)=O: CC(=O)NC1CN1S(C)=O | -100.7 | -104.1
CC(O)=NC1CN1S(C)=O: CC(=O)NC1CN1S(C)=O | -39.6 | -43.3
CC(O)=NN1CC1: CC(=O)NN1CC1 | 0.4 | -1.5
C=C(O)NN1CC1: CC(=O)NN1CC1 | -89.5 | -92.3
CC(O)=NN1CC1CO: CC(=O)NN1CC1CO | -10.5 | -13.3
C=C(O)NN1CC1CO: CC(=O)NN1CC1CO | -105.7 | -106.6
CC(O)=NN1CC1N(C)C: CC(=O)NN1CC1N(C)C | -6.1 | -6.9
C=C(O)NN1CC1N(C)C: CC(=O)NN1CC1N(C)C | -97.4 | -98.2
C=C(O)OC1CN1[Si](C)(C)C: CC(=O)OC1CN1[Si](C)(C)C | -107.8 | -112.3